Isomers of C6H16O2Si (computed, isolated molecules, 298.15 K, ±0.008 eV):

isomer	ΔH relative to the lowest isomer listed (eV)
C[C@H](O)[C@@H](O)[Si](C)(C)C	0.000
C[C@H](O)[C@H](O)[Si](C)(C)C	0.009